Computed geometry and vibrations of COC(=O)Cc1ccnc2ccccc12, C12H11NO2 (gas phase, Å, at the energy minimum)

26
COC(=O)Cc1ccnc2ccccc12 C12H11NO2
H 3.1169 -2.7639 -0.4184
C -0.8509 -0.4983 -0.6062
C 2.3701 -2.2248 0.1463
O -1.4363 2.0137 1.6456
H 0.1625 -1.6290 -3.6284
C 0.3922 -0.8163 1.5403
C 1.2604 -1.7078 -0.5632
C -1.9632 0.2663 0.0622
H 3.3269 -2.4371 2.0359
C -0.7787 3.7329 -0.2203
H -0.5749 4.2183 -1.1673
H -1.5440 4.2707 0.3328
C 0.2540 -0.9960 0.1404
C 1.4795 -1.3284 2.2015
H -2.3254 -0.2557 0.9447
N 1.2174 -1.9270 -1.9096
H 1.5751 -1.1847 3.2683
C -1.5245 1.6454 0.5024
H -2.7861 0.3817 -0.6416
H -0.3557 -0.2594 2.0874
H -1.6885 -0.3713 -2.5659
H 0.1224 3.6718 0.3840
C 2.4768 -2.0394 1.4997
C 0.1846 -1.4480 -2.5604
O -1.2396 2.4177 -0.5538
C -0.8712 -0.7315 -1.9563

Frequencies (harmonic, cm-1): 19, 58, 65, 130, 156, 172, 176, 229, 274, 305, 409, 429, 452, 474, 492, 526, 553, 579, 641, 648, 718, 767, 793, 812, 828, 850, 876, 889, 903, 957, 979, 986, 1005, 1033, 1051, 1073, 1098, 1156, 1173, 1186, 1189, 1220, 1238, 1265, 1293, 1310, 1321, 1358, 1400, 1426, 1462, 1480, 1483, 1497, 1500, 1508, 1552, 1615, 1642, 1663, 1792, 3067, 3076, 3136, 3150, 3161, 3183, 3185, 3192, 3195, 3205, 3212
Zero-point energy: 544 kJ/mol
Entropy at 298.15 K (vibrations below 60 cm^-1 counted as 60): 466.5 J/(mol K)
Rotational constants (GHz): 0.967, 0.467, 0.364